Calculated positions (Å) and forces (kcal/mol/Å, ±0.2), distorted molecules. Atoms in the order of the SMILES, hydrogens last

O=C(/C=C\O)OCCO

Energy above the relaxed shape: 6.8 kcal/mol

atom x y z Fx Fy Fz
O1 -0.862 -1.348 0.745 -5.0 9.5 -0.4
C2 -0.737 -0.177 0.410 -6.4 27.9 -4.4
C3 -1.752 0.911 0.535 -42.0 -151.7 53.6
C4 -2.953 0.489 1.108 27.7 30.9 -18.4
O5 -3.282 -0.723 1.534 8.0 4.7 -4.3
O6 0.392 0.292 -0.135 4.0 -4.2 -0.3
C7 1.442 -0.676 -0.314 0.4 0.6 -1.2
C8 2.604 0.078 -0.905 0.0 -0.5 0.5
O9 2.303 0.605 -2.180 -0.2 0.2 -0.2
H10 -1.583 1.842 0.242 15.2 84.7 -26.5
H11 -3.744 1.214 1.239 -2.8 -1.6 1.4
H12 -2.502 -1.296 1.370 0.5 -0.5 -0.1
H13 1.697 -1.119 0.647 0.1 0.0 0.5
H14 1.093 -1.457 -0.987 0.2 0.1 0.1
H15 2.914 0.868 -0.214 0.1 -0.1 -0.2
H16 3.440 -0.605 -1.039 0.2 0.0 0.0
H17 1.545 1.185 -2.079 0.0 0.0 0.0

CC(=O)CCC(=O)/N=C\CO

Energy above the relaxed shape: 7.7 kcal/mol

atom x y z Fx Fy Fz
C1 -0.726 2.637 1.385 58.2 -38.9 -16.8
C2 -0.729 1.327 0.608 -11.0 -17.6 14.4
O3 -0.586 0.238 1.157 1.8 19.2 -1.6
C4 -0.964 1.383 -0.868 -23.1 4.3 -7.0
C5 -0.918 0.026 -1.547 28.4 12.1 2.9
C6 0.513 -0.515 -1.492 29.5 31.7 -2.3
O7 1.511 0.239 -1.557 -49.9 -44.7 3.1
N8 0.540 -1.914 -1.485 21.0 -4.3 15.0
C9 1.028 -2.576 -0.490 -17.8 14.9 -23.3
C10 1.500 -1.997 0.812 42.6 -2.6 -18.5
O11 0.652 -2.314 1.836 -60.5 28.4 27.6
H12 -1.477 3.272 1.061 -35.8 26.9 -9.1
H13 -0.719 2.403 2.425 -4.9 2.6 15.0
H14 0.242 3.109 1.116 -10.4 -1.6 5.8
H15 -1.965 1.841 -1.040 13.7 -2.1 3.9
H16 -0.227 2.049 -1.291 4.4 5.6 -6.3
H17 -1.173 0.144 -2.594 -2.4 -1.6 -5.1
H18 -1.582 -0.686 -1.099 -8.7 -7.2 4.9
H19 1.019 -3.665 -0.582 -0.6 5.0 1.9
H20 2.457 -2.492 1.032 -1.8 2.8 -0.8
H21 1.716 -0.932 0.741 -3.9 0.8 -3.7
H22 -0.055 -1.592 1.849 31.2 -34.0 -0.1

Nc1cc(S)on1

Energy above the relaxed shape: 50.2 kcal/mol

atom x y z Fx Fy Fz
N1 -0.726 -0.766 1.985 -33.7 -97.8 7.6
C2 -0.280 -0.396 0.751 -93.6 -206.1 25.8
C3 0.333 0.634 0.443 120.0 193.8 -195.5
C4 0.480 0.460 -1.142 4.1 18.4 100.0
S5 1.302 1.432 -2.423 -19.0 -14.0 37.2
O6 -0.027 -0.719 -1.411 14.5 1.0 6.6
N7 -0.453 -1.360 -0.222 -10.5 32.1 0.7
H8 -1.354 -1.695 1.905 43.1 71.9 8.5
H9 -1.182 -0.035 2.449 -18.5 18.8 19.0
H10 0.668 1.569 0.868 -6.1 -9.5 9.6
H11 0.951 0.491 -3.266 -0.4 -8.5 -19.4

COc1ccc(-c2cccnc2C(C)C)cc1

Energy above the relaxed shape: 165.4 kcal/mol

atom x y z Fx Fy Fz
C1 3.390 4.232 -0.615 -99.5 31.0 167.7
O2 3.006 3.166 -1.270 -37.5 -124.5 -77.2
C3 2.104 2.084 -0.758 92.4 91.5 49.5
C4 1.813 2.113 0.651 -40.7 -123.8 -158.7
C5 1.101 0.969 0.957 -50.4 -21.4 52.6
C6 0.675 -0.162 0.140 85.6 130.7 27.9
C7 0.050 -1.259 0.753 0.5 11.8 12.6
C8 0.532 -1.867 1.843 104.9 -46.5 47.1
C9 -0.135 -3.041 2.334 370.5 104.2 174.1
C10 -1.193 -3.293 1.935 -444.7 -130.3 -183.9
N11 -1.871 -2.678 0.842 46.8 29.2 33.1
C12 -1.203 -1.623 0.368 -126.5 -42.1 -65.1
C13 -2.110 -0.856 -0.773 178.5 -7.1 25.7
C14 -2.883 0.124 -0.043 -110.9 9.9 -54.0
C15 -2.717 -1.777 -1.723 21.7 -76.5 22.0
C16 1.258 -0.033 -1.091 -55.9 -122.5 -1.4
C17 1.994 0.960 -1.512 60.0 82.2 -144.3
H18 3.824 3.944 0.473 -4.1 19.5 -53.3
H19 3.947 4.954 -1.130 20.1 10.5 -22.9
H20 2.284 4.745 -0.250 66.3 -5.7 -15.7
H21 2.089 2.919 1.111 24.3 93.7 81.3
H22 0.662 0.918 1.942 5.3 0.2 12.2
H23 1.672 -1.709 2.252 -71.4 0.8 -26.0
H24 0.310 -3.588 3.190 -3.8 10.7 -16.2
H25 -1.942 -4.106 2.192 40.1 13.6 13.2
H26 -1.210 -0.357 -1.307 -40.6 -4.2 7.4
H27 -2.437 0.768 0.615 38.5 27.8 37.1
H28 -3.501 0.800 -0.741 22.6 -18.7 14.5
H29 -3.676 -0.427 0.454 -2.3 0.1 13.6
H30 -3.216 -1.180 -2.355 -40.7 39.1 -69.4
H31 -2.053 -2.548 -2.230 -7.5 35.6 11.3
H32 -3.436 -2.414 -1.262 -17.8 -8.0 15.1
H33 1.136 -0.936 -1.657 3.4 -3.1 -22.9
H34 2.416 1.030 -2.738 -27.2 -7.8 92.8

C=C[C@H](N/C=C/C(C)C)C(N)=O

Energy above the relaxed shape: 262.3 kcal/mol

atom x y z Fx Fy Fz
C1 -2.328 -0.148 -1.721 16.3 -59.6 137.0
C2 -1.121 -0.623 -1.885 112.9 -11.5 -43.6
C3 -0.285 -1.499 -0.934 33.8 33.6 -164.5
N4 1.165 -0.998 -0.870 -76.1 -22.0 -6.9
C5 1.505 -0.222 0.267 -7.9 -26.4 -69.2
C6 0.562 0.658 0.649 265.0 -9.5 124.3
C7 1.292 1.763 1.526 -17.8 -213.7 143.7
C8 0.584 1.596 3.214 -133.3 -199.0 -237.7
C9 1.056 2.892 0.951 -190.7 252.3 173.8
C10 -0.329 -3.000 -1.643 24.9 68.5 100.6
N11 -1.481 -3.472 -1.960 -159.3 137.4 -24.1
O12 0.602 -3.679 -1.349 68.8 -40.7 -15.2
H13 -2.829 -0.007 -0.720 11.6 -23.1 -25.5
H14 -2.553 0.515 -2.349 -60.3 112.3 -120.5
H15 -0.371 -0.359 -2.931 -62.8 -18.1 69.0
H16 -0.711 -1.510 -0.048 -45.6 -12.8 103.5
H17 1.532 -1.891 -0.961 53.8 -41.9 3.8
H18 2.651 -0.310 0.393 -51.5 16.0 15.6
H19 -0.283 0.892 0.314 -156.4 29.9 -63.6
H20 2.381 1.663 1.815 -23.6 -16.6 -19.6
H21 0.779 2.397 3.610 64.9 176.6 126.5
H22 -0.735 1.721 2.907 88.1 -10.4 21.8
H23 0.736 0.478 3.306 5.0 44.1 27.5
H24 1.238 3.866 1.765 1.7 -51.0 -47.0
H25 -0.321 3.286 0.903 76.2 -37.2 1.6
H26 1.279 3.269 0.145 71.7 64.0 -198.8
H27 -2.427 -2.649 -2.073 95.0 -78.0 6.9
H28 -1.660 -4.353 -2.272 -4.4 -63.1 -19.6

Cc1ccc(/C=C\N(C)CC(F)(F)F)cc1

Energy above the relaxed shape: 41.5 kcal/mol

atom x y z Fx Fy Fz
C1 0.991 -3.310 -2.989 187.8 33.3 9.1
C2 0.485 -2.290 -2.144 -66.7 16.5 20.9
C3 -0.826 -2.597 -1.780 -15.4 16.5 18.6
C4 -1.600 -1.699 -1.058 -2.0 -1.9 2.6
C5 -1.085 -0.460 -0.662 -1.6 -0.1 -0.2
C6 -1.927 0.500 0.065 0.0 -0.5 -0.7
C7 -1.578 1.319 1.075 0.4 0.6 0.6
N8 -0.434 1.302 1.852 -0.3 -0.5 -0.3
C9 0.387 0.123 2.016 -0.6 0.0 -0.3
C10 -0.018 2.515 2.478 0.0 0.6 0.5
C11 0.917 3.345 1.617 0.1 -0.6 0.7
F12 2.022 2.663 1.293 0.1 0.0 -0.1
F13 1.301 4.450 2.265 0.0 0.4 0.2
F14 0.336 3.723 0.478 -0.3 0.1 -0.6
C15 0.220 -0.144 -1.049 -0.4 -2.0 0.6
C16 0.991 -1.046 -1.772 8.3 -5.4 -6.3
H17 1.093 -4.285 -2.660 -21.3 -45.8 13.1
H18 2.374 -3.080 -2.800 -71.3 -15.5 -13.6
H19 1.101 -3.160 -4.012 -18.5 3.0 -43.0
H20 -1.245 -3.556 -2.061 0.2 1.7 -0.6
H21 -2.612 -1.963 -0.783 -1.0 0.6 0.4
H22 -2.950 0.594 -0.275 0.2 -0.1 -0.1
H23 -2.286 2.081 1.385 0.0 -0.2 -0.1
H24 1.233 0.077 1.329 0.2 -0.1 -0.1
H25 0.767 0.106 3.038 0.2 -0.1 0.0
H26 -0.230 -0.758 1.853 0.2 0.2 0.2
H27 -0.880 3.144 2.704 0.2 0.0 -0.2
H28 0.512 2.304 3.408 -0.1 0.0 -0.1
H29 0.625 0.828 -0.796 0.5 -0.7 -0.3
H30 2.000 -0.776 -2.056 0.9 -0.2 -1.0

C=CCC(=O)F

Energy above the relaxed shape: 36.0 kcal/mol

atom x y z Fx Fy Fz
C1 0.515 -0.433 -1.906 -121.1 -110.8 165.6
C2 0.463 0.204 -0.703 75.8 57.1 -35.6
C3 0.027 -0.202 0.638 6.1 -126.1 20.5
C4 -0.849 0.633 1.431 6.2 92.7 -48.0
O5 -1.052 1.755 0.990 -19.3 -41.4 52.4
F6 -1.317 0.131 2.580 3.0 8.8 -13.8
H7 0.795 -0.053 -2.761 39.9 39.7 -94.0
H8 -0.179 -1.478 -1.812 48.3 62.3 -24.5
H9 1.155 1.106 -0.653 -29.0 -15.2 -3.3
H10 0.872 -0.610 1.296 -17.5 20.6 -19.5
H11 -0.549 -1.167 0.525 7.7 12.3 0.4

CS(=O)(=O)C(=C=O)C[SiH3]

Energy above the relaxed shape: 5.6 kcal/mol

atom x y z Fx Fy Fz
C1 -0.379 -1.416 1.620 0.3 1.2 -0.1
S2 -0.980 -1.488 -0.039 -4.7 -0.6 1.0
O3 -0.170 -2.436 -0.740 0.1 -0.2 0.0
O4 -2.406 -1.625 0.018 -0.1 -0.8 -0.2
C5 -0.641 0.088 -0.707 -11.9 -10.8 13.4
C6 -1.714 0.857 -0.804 2.6 0.9 -0.2
O7 -2.640 1.540 -0.905 -0.5 -0.7 -0.3
C8 0.741 0.430 -1.111 -6.6 40.6 -84.1
Si9 1.594 1.721 -0.109 5.2 4.1 14.2
H10 -0.534 -2.408 2.038 0.1 -0.5 0.2
H11 0.680 -1.173 1.605 0.0 -0.1 0.2
H12 -0.948 -0.672 2.170 0.3 -0.3 -0.3
H13 0.671 0.844 -2.235 5.9 -15.5 50.9
H14 1.314 -0.456 -1.273 8.5 -18.3 5.4
H15 1.763 1.148 1.241 1.8 2.9 2.6
H16 0.743 2.924 -0.008 -0.3 -0.8 -1.3
H17 2.912 2.087 -0.660 -0.7 -1.0 -1.4